## Bond lengths and angles, calculated (isolated molecules, atoms numbered as in the SMILES, hydrogens last)

### C(=N/[C@H]1NCCO1)/c1ccccc1

bond: length (Å)
- C1=N2: 1.275
- N2-C3: 1.444
- C3-N4: 1.443
- N4-C5: 1.461
- C5-C6: 1.522
- C6-O7: 1.426
- C1-C8: 1.480
- C8:C9: 1.398
- C9:C10: 1.388
- C10:C11: 1.391
- C11:C12: 1.390
- C12:C13: 1.390
- O7-C3: 1.437
- C13:C8: 1.398

angle: value (degrees)
- N2-C1-C8: 130.9
- C1-N2-C3: 119.9
- N2-C3-N4: 108.4
- N2-C3-O7: 110.2
- N4-C3-O7: 107.9
- C3-N4-C5: 104.5
- N4-C5-C6: 102.9
- C5-C6-O7: 103.4
- C6-O7-C3: 108.5
- C1-C8-C9: 117.0
- C1-C8-C13: 123.9
- C9-C8-C13: 119.1
- C8-C9-C10: 120.7
- C9-C10-C11: 119.8

### C#CCc1nccc(C=C)n1

bond: length (Å)
- C1#C2: 1.204
- C2-C3: 1.463
- C3-C4: 1.509
- C4:N5: 1.337
- N5:C6: 1.333
- C6:C7: 1.385
- C7:C8: 1.392
- C8-C9: 1.468
- C9=C10: 1.335
- C8:N11: 1.341
- N11:C4: 1.329

angle: value (degrees)
- C1-C2-C3: 179.0
- C2-C3-C4: 110.9
- C3-C4-N5: 116.5
- C3-C4-N11: 116.7
- N5-C4-N11: 126.8
- C4-N5-C6: 115.6
- N5-C6-C7: 122.6
- C6-C7-C8: 117.3
- C7-C8-C9: 120.8
- C7-C8-N11: 120.7
- C9-C8-N11: 118.4
- C8-C9-C10: 123.4
- C8-N11-C4: 117.1

### O=C(O)C(=O)c1ccc(F)cc1

bond: length (Å)
- O1=C2: 1.199
- C2-O3: 1.328
- C2-C4: 1.549
- C4=O5: 1.220
- C4-C6: 1.472
- C6:C7: 1.399
- C7:C8: 1.388
- C8:C9: 1.383
- C9-F10: 1.336
- C9:C11: 1.387
- C11:C12: 1.382
- C12:C6: 1.402

angle: value (degrees)
- O1-C2-O3: 123.3
- O1-C2-C4: 125.5
- O3-C2-C4: 111.2
- C2-C4-O5: 115.2
- C2-C4-C6: 122.4
- O5-C4-C6: 122.4
- C4-C6-C7: 123.7
- C4-C6-C12: 116.6
- C7-C6-C12: 119.6
- C6-C7-C8: 120.0
- C7-C8-C9: 118.7
- C8-C9-F10: 118.8
- C8-C9-C11: 122.7
- F10-C9-C11: 118.5

### NC[C@H](N=O)c1ccc(F)cc1

bond: length (Å)
- N1-C2: 1.446
- C2-C3: 1.546
- C3-N4: 1.485
- N4=O5: 1.209
- C3-C6: 1.500
- C6:C7: 1.396
- C7:C8: 1.389
- C8:C9: 1.383
- C9-F10: 1.342
- C9:C11: 1.382
- C11:C12: 1.390
- C12:C6: 1.393

angle: value (degrees)
- N1-C2-C3: 116.2
- C2-C3-N4: 105.7
- C2-C3-C6: 112.0
- N4-C3-C6: 109.4
- C3-N4-O5: 113.3
- C3-C6-C7: 121.0
- C3-C6-C12: 120.0
- C7-C6-C12: 119.0
- C6-C7-C8: 120.7
- C7-C8-C9: 118.6
- C8-C9-F10: 118.8
- C8-C9-C11: 122.3
- F10-C9-C11: 118.9
- C9-C11-C12: 118.3

### O=C(O)[C@H](CC(F)F)C(F)(F)F

bond: length (Å)
- O1=C2: 1.201
- C2-O3: 1.339
- C2-C4: 1.520
- C4-C5: 1.524
- C5-C6: 1.506
- C6-F7: 1.364
- C6-F8: 1.355
- C4-C9: 1.521
- C9-F10: 1.336
- C9-F11: 1.332
- C9-F12: 1.336

angle: value (degrees)
- O1-C2-O3: 123.9
- O1-C2-C4: 124.2
- O3-C2-C4: 111.9
- C2-C4-C5: 111.3
- C2-C4-C9: 109.9
- C5-C4-C9: 110.0
- C4-C5-C6: 112.2
- C5-C6-F7: 109.8
- C5-C6-F8: 109.1
- F7-C6-F8: 107.2
- C4-C9-F10: 110.5
- C4-C9-F11: 112.0
- C4-C9-F12: 111.5
- F10-C9-F11: 107.5

### CN(/C=C/c1ccc(N)cc1)CC(=O)O

bond: length (Å)
- C1-N2: 1.447
- N2-C3: 1.387
- C3=C4: 1.344
- C4-C5: 1.465
- C5:C6: 1.398
- C6:C7: 1.387
- C7:C8: 1.395
- C8-N9: 1.401
- C8:C10: 1.396
- C10:C11: 1.387
- N2-C12: 1.434
- C12-C13: 1.518
- C13=O14: 1.200
- C13-O15: 1.350
- C11:C5: 1.399

angle: value (degrees)
- C1-N2-C3: 117.6
- C1-N2-C12: 116.3
- C3-N2-C12: 116.4
- N2-C3-C4: 126.5
- C3-C4-C5: 123.7
- C4-C5-C6: 119.7
- C4-C5-C11: 123.1
- C6-C5-C11: 117.1
- C5-C6-C7: 121.7
- C6-C7-C8: 120.5
- C7-C8-N9: 120.8
- C7-C8-C10: 118.4
- N9-C8-C10: 120.7
- C8-C10-C11: 120.7